Calculated positions (Å) and forces (meV/Å, ±9), one bond to hydrogen stretched or pressed. Atoms in the order of the SMILES, hydrogens last

molecule	bond	relaxed length (Å)	length (Å)	force on H, away from its neighbour (meV/Å)	energy above the relaxed shape (meV)
c1csc(-c2ccc(C3CCC3)[nH]2)c1	C12–H24	1.087	0.957	6384	364
CC(=O)C(C)=[N+]=[N-]	C5–H13	1.089	1.001	3740	150

# c1csc(-c2ccc(C3CCC3)[nH]2)c1

C1: at (0.975, 4.324, 0.870); force (-13, -13, -1)
C2: at (-0.028, 4.759, 1.686); force (6, 5, 10)
S3: at (-1.169, 3.519, 2.000); force (-4, -1, -1)
C4: at (-0.309, 2.384, 1.029); force (5, 9, 10)
C5: at (-0.798, 1.031, 0.878); force (-30, -12, 6)
C6: at (-1.919, 0.411, 1.392); force (35, 18, -14)
C7: at (-1.914, -0.929, 0.929); force (28, -23, -29)
C8: at (-0.796, -1.102, 0.142); force (-41, 30, 56)
C9: at (-0.303, -2.287, -0.593); force (101, 8, -20)
C10: at (1.149, -2.794, -0.390); force (-8, -69, 57)
C11: at (1.165, -3.197, -1.880); force (34, 82, 51)
C12: at (0.015, -2.194, -2.110); force (4464, 1548, 3890)
N13: at (-0.130, 0.098, 0.123); force (0, -20, -16)
C14: at (0.814, 2.963, 0.492); force (7, 9, 0)
H15: at (1.795, 4.947, 0.552); force (6, 5, -6)
H16: at (-0.159, 5.734, 2.122); force (3, -4, -8)
H17: at (-2.653, 0.877, 2.025); force (-11, 6, 19)
H18: at (-2.643, -1.691, 1.144); force (1, 3, -8)
H19: at (-0.999, -3.108, -0.422); force (-16, -12, -4)
H20: at (1.827, -1.961, -0.201); force (5, 15, 0)
H21: at (1.314, -3.561, 0.363); force (10, 12, 2)
H22: at (0.822, -4.221, -2.011); force (-16, -31, -9)
H23: at (2.087, -3.056, -2.438); force (16, -1, 1)
H24: at (-0.682, -2.423, -2.724); force (-4658, -1584, -4069)
H25: at (0.399, -1.205, -2.364); force (79, 12, 77)
H26: at (0.724, 0.272, -0.375); force (-6, 4, 8)
H27: at (1.507, 2.441, -0.152); force (1, 0, -1)

# CC(=O)C(C)=[N+]=[N-]

C1: at (0.767, -0.823, 1.627); force (3, 3, -7)
C2: at (0.732, 0.207, 0.525); force (-28, -19, 2)
O3: at (1.558, 1.099, 0.437); force (20, 19, -4)
C4: at (-0.333, 0.128, -0.464); force (-37, -44, 36)
C5: at (-0.457, 1.099, -1.597); force (-2760, 378, 2190)
N6: at (-1.200, -0.845, -0.349); force (83, 91, 2)
N7: at (-1.946, -1.692, -0.237); force (-72, -80, 12)
H8: at (1.606, -0.604, 2.278); force (7, -3, 0)
H9: at (-0.158, -0.803, 2.203); force (-10, -2, 8)
H10: at (0.877, -1.825, 1.212); force (3, -1, 3)
H11: at (-1.378, 0.932, -2.151); force (-51, 6, 44)
H12: at (-0.457, 2.116, -1.208); force (-65, -5, 39)
H13: at (0.319, 1.013, -2.224); force (2908, -342, -2327)